Computed conformers (gas phase, atoms numbered as in the SMILES, hydrogens last, from a machine-learned potential, ±0.1 kcal/mol)

NS(=O)(=O)c1ccc2cccnc2c1:

| conformer | shape | relative energy (kcal/mol) |
| --- | --- | --- |
| 1 | H15-N1-S2-O3 141°; N1-S2-C5-C6 -73° | 0.00 |
| 2 | H15-N1-S2-O3 48°; N1-S2-C5-C6 85° | 0.16 |

CS(=O)(=O)c1ncccc1C1CC1:

| conformer | shape | relative energy (kcal/mol) |
| --- | --- | --- |
| 1 | C1-S2-C5-N6 10°; C9-C10-C11-C12 30° | 0.00 |
| 2 | C1-S2-C5-N6 -1°; C9-C10-C11-C12 78° | 0.29 |

CSCC(=O)N(C)COC(C)=O:

| conformer | shape | relative energy (kcal/mol) |
| --- | --- | --- |
| 1 | C1-S2-C3-C4 60°; S2-C3-C4-O5 -101°; C3-C4-N6-C7 174°; C4-N6-C8-O9 80°; N6-C8-O9-C10 173° | 0.00 |
| 2 | C1-S2-C3-C4 59°; S2-C3-C4-O5 -101°; C3-C4-N6-C7 11°; C4-N6-C8-O9 -91°; N6-C8-O9-C10 -180° | 0.69 |
| 3 | C1-S2-C3-C4 178°; S2-C3-C4-O5 -107°; C3-C4-N6-C7 176°; C4-N6-C8-O9 83°; N6-C8-O9-C10 178° | 1.88 |
| 4 | C1-S2-C3-C4 174°; S2-C3-C4-O5 -103°; C3-C4-N6-C7 -177°; C4-N6-C8-O9 -90°; N6-C8-O9-C10 161° | 1.98 |
| 5 | C1-S2-C3-C4 -67°; S2-C3-C4-O5 4°; C3-C4-N6-C7 174°; C4-N6-C8-O9 79°; N6-C8-O9-C10 178° | 2.26 |

COC(=O)c1cnc(OC(C)=O)nc1:

| conformer | shape | relative energy (kcal/mol) |
| --- | --- | --- |
| 1 | C1-O2-C3-O4 0°; O2-C3-C5-C6 2°; N7-C8-O9-C10 -90°; C8-O9-C10-C11 180° | 0.00 |
| 2 | C1-O2-C3-O4 0°; O2-C3-C5-C6 -179°; N7-C8-O9-C10 105°; C8-O9-C10-C11 176° | 0.03 |
| 3 | C1-O2-C3-O4 0°; O2-C3-C5-C6 -180°; N7-C8-O9-C10 -27°; C8-O9-C10-C11 -41° | 3.13 |
| 4 | C1-O2-C3-O4 0°; O2-C3-C5-C6 180°; N7-C8-O9-C10 157°; C8-O9-C10-C11 -43° | 3.21 |